Conformers of CO[C@@](O)(CC(C)=O)C(F)F (calculated, isolated molecules, atoms numbered as in the SMILES, hydrogens last, machine-learned potential, ±0.1 kcal/mol)

| conformer | shape | relative energy (kcal/mol) |
| --- | --- | --- |
| 1 | C1-O2-C3-O4 56°; O2-C3-O4-H15 79°; O2-C3-C5-C6 -61°; C3-C5-C6-C7 130°; O2-C3-C9-F10 -167°; hydrogen bond O4-H···O8 1.89 Å | 0.00 |
| 2 | C1-O2-C3-O4 47°; O2-C3-O4-H15 79°; O2-C3-C5-C6 -61°; C3-C5-C6-C7 129°; O2-C3-C9-F10 74°; hydrogen bond O4-H···O8 1.90 Å | 1.93 |